Conformers (calculated, gas phase, atoms numbered as in the SMILES, hydrogens last, machine-learned potential, ±0.004 eV)

C[C@H](C[C@H]1CO1)OC(=O)CC(C)(C)C:

{"conformer": "1", "shape": "C1-C2-C3-C4 175°; C2-C3-C4-C5 97°; C1-C2-O7-C8 -82°; C2-O7-C8-O9 0°; O7-C8-C10-C11 103°", "energy_above_the_lowest_ev": 0.000}
{"conformer": "2", "shape": "C1-C2-C3-C4 177°; C2-C3-C4-C5 -142°; C1-C2-O7-C8 -79°; C2-O7-C8-O9 -1°; O7-C8-C10-C11 -99°", "energy_above_the_lowest_ev": 0.003}
{"conformer": "3", "shape": "C1-C2-C3-C4 69°; C2-C3-C4-C5 -150°; C1-C2-O7-C8 -158°; C2-O7-C8-O9 1°; O7-C8-C10-C11 96°", "energy_above_the_lowest_ev": 0.004}
{"conformer": "4", "shape": "C1-C2-C3-C4 177°; C2-C3-C4-C5 96°; C1-C2-O7-C8 -81°; C2-O7-C8-O9 -2°; O7-C8-C10-C11 -98°", "energy_above_the_lowest_ev": 0.016}
{"conformer": "5", "shape": "C1-C2-C3-C4 176°; C2-C3-C4-C5 -142°; C1-C2-O7-C8 -81°; C2-O7-C8-O9 0°; O7-C8-C10-C11 179°", "energy_above_the_lowest_ev": 0.021}

C[C@H](C[C@@H]1CO1)OC(=O)CC(C)(C)C:

{"conformer": "1", "shape": "C1-C2-C3-C4 -55°; C2-C3-C4-C5 154°; C1-C2-O7-C8 -155°; C2-O7-C8-O9 1°; O7-C8-C10-C11 107°", "energy_above_the_lowest_ev": 0.000}
{"conformer": "2", "shape": "C1-C2-C3-C4 -59°; C2-C3-C4-C5 152°; C1-C2-O7-C8 -81°; C2-O7-C8-O9 -2°; O7-C8-C10-C11 -99°", "energy_above_the_lowest_ev": 0.013}
{"conformer": "3", "shape": "C1-C2-C3-C4 -58°; C2-C3-C4-C5 153°; C1-C2-O7-C8 -87°; C2-O7-C8-O9 1°; O7-C8-C10-C11 94°", "energy_above_the_lowest_ev": 0.026}
{"conformer": "4", "shape": "C1-C2-C3-C4 64°; C2-C3-C4-C5 139°; C1-C2-O7-C8 -80°; C2-O7-C8-O9 -1°; O7-C8-C10-C11 -99°", "energy_above_the_lowest_ev": 0.039}
{"conformer": "5", "shape": "C1-C2-C3-C4 69°; C2-C3-C4-C5 -97°; C1-C2-O7-C8 -154°; C2-O7-C8-O9 -1°; O7-C8-C10-C11 -100°", "energy_above_the_lowest_ev": 0.052}

C[C@H](C[C@H]1CO1)OC(=O)CCc1ccccc1:

{"conformer": "1", "shape": "C1-C2-C3-C4 -61°; C2-C3-C4-C5 97°; C1-C2-O7-C8 -155°; C2-O7-C8-O9 2°; O7-C8-C10-C11 122°", "energy_above_the_lowest_ev": 0.000}
{"conformer": "2", "shape": "C1-C2-C3-C4 179°; C2-C3-C4-C5 -142°; C1-C2-O7-C8 -80°; C2-O7-C8-O9 0°; O7-C8-C10-C11 -131°", "energy_above_the_lowest_ev": 0.038}
{"conformer": "3", "shape": "C1-C2-C3-C4 177°; C2-C3-C4-C5 -143°; C1-C2-O7-C8 -79°; C2-O7-C8-O9 -1°; O7-C8-C10-C11 -122°", "energy_above_the_lowest_ev": 0.039}
{"conformer": "4", "shape": "C1-C2-C3-C4 178°; C2-C3-C4-C5 -142°; C1-C2-O7-C8 -78°; C2-O7-C8-O9 -1°; O7-C8-C10-C11 -117°", "energy_above_the_lowest_ev": 0.042}
{"conformer": "5", "shape": "C1-C2-C3-C4 69°; C2-C3-C4-C5 -150°; C1-C2-O7-C8 -157°; C2-O7-C8-O9 0°; O7-C8-C10-C11 -179°", "energy_above_the_lowest_ev": 0.079}

C[C@H](C[C@@H]1CO1)OC(=O)CCc1ccccc1:

{"conformer": "1", "shape": "C1-C2-C3-C4 -57°; C2-C3-C4-C5 150°; C1-C2-O7-C8 -158°; C2-O7-C8-O9 2°; O7-C8-C10-C11 39°", "energy_above_the_lowest_ev": 0.000}
{"conformer": "2", "shape": "C1-C2-C3-C4 -178°; C2-C3-C4-C5 150°; C1-C2-O7-C8 -147°; C2-O7-C8-O9 7°; O7-C8-C10-C11 176°", "energy_above_the_lowest_ev": 0.043}
{"conformer": "3", "shape": "C1-C2-C3-C4 -54°; C2-C3-C4-C5 -86°; C1-C2-O7-C8 -74°; C2-O7-C8-O9 0°; O7-C8-C10-C11 -100°", "energy_above_the_lowest_ev": 0.063}
{"conformer": "4", "shape": "C1-C2-C3-C4 67°; C2-C3-C4-C5 -98°; C1-C2-O7-C8 -151°; C2-O7-C8-O9 -4°; O7-C8-C10-C11 -109°", "energy_above_the_lowest_ev": 0.069}
{"conformer": "5", "shape": "C1-C2-C3-C4 64°; C2-C3-C4-C5 138°; C1-C2-O7-C8 -81°; C2-O7-C8-O9 0°; O7-C8-C10-C11 144°", "energy_above_the_lowest_ev": 0.071}